# Conformers, computed (gas phase, atoms numbered as in the SMILES, hydrogens last, machine-learned potential, ±0.1 kcal/mol)

## CC(=O)O[C@@H]1CCN(O)C(=O)C1

conformer: shape | relative energy (kcal/mol)
1: C1-C2-O4-C5 -178°; C2-O4-C5-C6 -80°; C7-N8-O9-H21 -158°; hydrogen bond O9-H···O11 1.91 Å | 0.00
2: C1-C2-O4-C5 -179°; C2-O4-C5-C6 -160°; C7-N8-O9-H21 -157°; hydrogen bond O9-H···O11 1.90 Å | 0.08
3: C1-C2-O4-C5 180°; C2-O4-C5-C6 -80°; C7-N8-O9-H21 161°; hydrogen bond O9-H···O11 1.91 Å | 0.46
4: C1-C2-O4-C5 179°; C2-O4-C5-C6 62°; C7-N8-O9-H21 160°; hydrogen bond O9-H···O11 1.90 Å | 3.21

## methylcyclobutane, CC1CCC1

1: differs in other angles | 0.00
2: differs in other angles | 0.73

## C#CC/C=C\c1cccc(C(F)F)c1

1: C2-C3-C4-C5 -103°; C4-C5-C6-C7 40°; C9-C10-C11-F12 126° | 0.00
2: C2-C3-C4-C5 -103°; C4-C5-C6-C7 -143°; C9-C10-C11-F12 135° | 0.06
3: C2-C3-C4-C5 103°; C4-C5-C6-C7 -40°; C9-C10-C11-F12 -35° | 0.11
4: C2-C3-C4-C5 102°; C4-C5-C6-C7 141°; C9-C10-C11-F12 133° | 0.18
5: C2-C3-C4-C5 -140°; C4-C5-C6-C7 140°; C9-C10-C11-F12 -156° | 0.59

## C=C[C@@H](OC/C=C/c1ccc(N)cc1)B(O)O

1: C1-C2-C3-O4 -11°; C2-C3-O4-C5 -80°; C3-O4-C5-C6 170°; O4-C5-C6-C7 122°; C6-C7-C8-C9 4°; hydrogen bond O16-H···O4 2.10 Å | 0.00
2: C1-C2-C3-O4 128°; C2-C3-O4-C5 -71°; C3-O4-C5-C6 173°; O4-C5-C6-C7 120°; C6-C7-C8-C9 -3°; hydrogen bond O17-H···O4 2.08 Å | 0.72
3: C1-C2-C3-O4 137°; C2-C3-O4-C5 -159°; C3-O4-C5-C6 -175°; O4-C5-C6-C7 123°; C6-C7-C8-C9 -1°; hydrogen bond O17-H···O4 2.22 Å | 2.96
4: C1-C2-C3-O4 -14°; C2-C3-O4-C5 -79°; C3-O4-C5-C6 173°; O4-C5-C6-C7 121°; C6-C7-C8-C9 9°; hydrogen bond O16-H···O4 2.08 Å | 3.00

## CN(C)c1c(NN)nc2ncsc2c1NS(=O)(=O)c1cc[nH]n1

1: C1-N2-C4-C5 73°; C4-C5-N6-N7 -167°; C5-N6-N7-H31 -88°; C13-C14-N15-S16 -48°; C14-N15-S16-O17 73° | 0.00
2: C1-N2-C4-C5 -74°; C4-C5-N6-N7 -164°; C5-N6-N7-H31 22°; C13-C14-N15-S16 96°; C14-N15-S16-O17 -177° | 0.34
3: C1-N2-C4-C5 145°; C4-C5-N6-N7 -164°; C5-N6-N7-H31 -90°; C13-C14-N15-S16 97°; C14-N15-S16-O17 -170° | 0.80
4: C1-N2-C4-C5 55°; C4-C5-N6-N7 167°; C5-N6-N7-H31 89°; C13-C14-N15-S16 67°; C14-N15-S16-O17 14° | 2.64
5: C1-N2-C4-C5 -78°; C4-C5-N6-N7 -170°; C5-N6-N7-H31 25°; C13-C14-N15-S16 71°; C14-N15-S16-O17 16° | 4.12

## C=C/C=C/C=C/c1ccc(C(F)(F)F)cc1

1: C1-C2-C3-C4 180°; C3-C4-C5-C6 180°; C5-C6-C7-C8 177°; C9-C10-C11-F12 75° | 0.00
2: C1-C2-C3-C4 24°; C3-C4-C5-C6 180°; C5-C6-C7-C8 -8°; C9-C10-C11-F12 49° | 3.09
3: C1-C2-C3-C4 25°; C3-C4-C5-C6 -179°; C5-C6-C7-C8 7°; C9-C10-C11-F12 105° | 3.13
4: C1-C2-C3-C4 -180°; C3-C4-C5-C6 26°; C5-C6-C7-C8 14°; C9-C10-C11-F12 -136° | 3.31
5: C1-C2-C3-C4 30°; C3-C4-C5-C6 29°; C5-C6-C7-C8 -164°; C9-C10-C11-F12 167° | 6.33